# Calculated conformers (isolated molecules, atoms numbered as in the SMILES, hydrogens last, machine-learned potential, ±0.004 eV)

## CP(C)CC(=O)SC[S@](C)=O

| conformer | shape | energy above the lowest (eV) |
| --- | --- | --- |
| 1 | C1-P2-C4-C5 41°; P2-C4-C5-O6 73°; C4-C5-S7-C8 176°; C5-S7-C8-S9 105°; S7-C8-S9-C10 -73° | 0.000 |
| 2 | C1-P2-C4-C5 -48°; P2-C4-C5-O6 -77°; C4-C5-S7-C8 -173°; C5-S7-C8-S9 80°; S7-C8-S9-C10 -173° | 0.005 |
| 3 | C1-P2-C4-C5 85°; P2-C4-C5-O6 84°; C4-C5-S7-C8 175°; C5-S7-C8-S9 -101°; S7-C8-S9-C10 63° | 0.014 |
| 4 | C1-P2-C4-C5 166°; P2-C4-C5-O6 -93°; C4-C5-S7-C8 -175°; C5-S7-C8-S9 82°; S7-C8-S9-C10 -169° | 0.079 |

## CP(C)CC(=O)SCc1ccc(C#N)cc1

| conformer | shape | energy above the lowest (eV) |
| --- | --- | --- |
| 1 | C1-P2-C4-C5 59°; P2-C4-C5-O6 -75°; C4-C5-S7-C8 -169°; C5-S7-C8-C9 78°; S7-C8-C9-C10 -105° | 0.000 |
| 2 | C1-P2-C4-C5 -65°; P2-C4-C5-O6 92°; C4-C5-S7-C8 171°; C5-S7-C8-C9 -81°; S7-C8-C9-C10 -78° | 0.077 |
| 3 | C1-P2-C4-C5 41°; P2-C4-C5-O6 74°; C4-C5-S7-C8 176°; C5-S7-C8-C9 -174°; S7-C8-C9-C10 -88° | 0.105 |
| 4 | C1-P2-C4-C5 59°; P2-C4-C5-O6 -74°; C4-C5-S7-C8 -177°; C5-S7-C8-C9 -175°; S7-C8-C9-C10 -89° | 0.105 |
| 5 | C1-P2-C4-C5 76°; P2-C4-C5-O6 -81°; C4-C5-S7-C8 -176°; C5-S7-C8-C9 172°; S7-C8-C9-C10 91° | 0.143 |

## CP(C)CC(=O)SCc1ccc(C(F)(F)F)cc1

| conformer | shape | energy above the lowest (eV) |
| --- | --- | --- |
| 1 | C1-P2-C4-C5 -41°; P2-C4-C5-O6 -75°; C4-C5-S7-C8 -168°; C5-S7-C8-C9 77°; S7-C8-C9-C10 -106° | 0.000 |
| 2 | C1-P2-C4-C5 59°; P2-C4-C5-O6 -76°; C4-C5-S7-C8 -168°; C5-S7-C8-C9 77°; S7-C8-C9-C10 74° | 0.001 |
| 3 | C1-P2-C4-C5 66°; P2-C4-C5-O6 -92°; C4-C5-S7-C8 -168°; C5-S7-C8-C9 74°; S7-C8-C9-C10 66° | 0.085 |
| 4 | C1-P2-C4-C5 76°; P2-C4-C5-O6 -79°; C4-C5-S7-C8 -178°; C5-S7-C8-C9 -93°; S7-C8-C9-C10 -93° | 0.096 |
| 5 | C1-P2-C4-C5 42°; P2-C4-C5-O6 74°; C4-C5-S7-C8 177°; C5-S7-C8-C9 -178°; S7-C8-C9-C10 89° | 0.104 |

## CP(C)CSC(=O)CC1CCC1

| conformer | shape | energy above the lowest (eV) |
| --- | --- | --- |
| 1 | C1-P2-C4-S5 -50°; P2-C4-S5-C6 98°; C4-S5-C6-O7 0°; S5-C6-C8-C9 -114°; C6-C8-C9-C10 69° | 0.000 |
| 2 | C1-P2-C4-S5 -172°; P2-C4-S5-C6 104°; C4-S5-C6-O7 1°; S5-C6-C8-C9 -116°; C6-C8-C9-C10 71° | 0.043 |
| 3 | C1-P2-C4-S5 -53°; P2-C4-S5-C6 -178°; C4-S5-C6-O7 1°; S5-C6-C8-C9 97°; C6-C8-C9-C10 67° | 0.085 |
| 4 | C1-P2-C4-S5 172°; P2-C4-S5-C6 160°; C4-S5-C6-O7 1°; S5-C6-C8-C9 93°; C6-C8-C9-C10 65° | 0.103 |

## CP(C)CSC(=O)C[C@H]1CO1

| conformer | shape | energy above the lowest (eV) |
| --- | --- | --- |
| 1 | C1-P2-C4-S5 -172°; P2-C4-S5-C6 104°; C4-S5-C6-O7 1°; S5-C6-C8-C9 -117°; C6-C8-C9-C10 94° | 0.000 |
| 2 | C1-P2-C4-S5 -72°; P2-C4-S5-C6 102°; C4-S5-C6-O7 3°; S5-C6-C8-C9 -140°; C6-C8-C9-C10 96° | 0.005 |
| 3 | C1-P2-C4-S5 -52°; P2-C4-S5-C6 178°; C4-S5-C6-O7 -1°; S5-C6-C8-C9 -180°; C6-C8-C9-C10 94° | 0.045 |
| 4 | C1-P2-C4-S5 -74°; P2-C4-S5-C6 173°; C4-S5-C6-O7 0°; S5-C6-C8-C9 138°; C6-C8-C9-C10 -150° | 0.047 |
| 5 | C1-P2-C4-S5 176°; P2-C4-S5-C6 -175°; C4-S5-C6-O7 -3°; S5-C6-C8-C9 160°; C6-C8-C9-C10 93° | 0.062 |

## CP(C)CSC(=O)CC=O

| conformer | shape | energy above the lowest (eV) |
| --- | --- | --- |
| 1 | C1-P2-C4-S5 51°; P2-C4-S5-C6 -97°; C4-S5-C6-O7 -1°; S5-C6-C8-C9 121°; C6-C8-C9-O10 -136° | 0.000 |
| 2 | C1-P2-C4-S5 173°; P2-C4-S5-C6 -106°; C4-S5-C6-O7 -1°; S5-C6-C8-C9 -121°; C6-C8-C9-O10 137° | 0.040 |
| 3 | C1-P2-C4-S5 72°; P2-C4-S5-C6 -103°; C4-S5-C6-O7 -2°; S5-C6-C8-C9 125°; C6-C8-C9-O10 -140° | 0.043 |
| 4 | C1-P2-C4-S5 53°; P2-C4-S5-C6 -162°; C4-S5-C6-O7 -1°; S5-C6-C8-C9 120°; C6-C8-C9-O10 -138° | 0.063 |
| 5 | C1-P2-C4-S5 -176°; P2-C4-S5-C6 175°; C4-S5-C6-O7 0°; S5-C6-C8-C9 125°; C6-C8-C9-O10 -139° | 0.081 |